Conformers (computed, gas phase, atoms numbered as in the SMILES, hydrogens last, ±0.1 kcal/mol)

C/N=C(/CCC(C)=O)S(C)(=O)=O:

conformer: shape | ΔE (kcal/mol)
- 1: N2-C3-C4-C5 23°; C3-C4-C5-C6 63°; C4-C5-C6-C7 -168°; N2-C3-S9-C10 -80° | 0.00
- 2: N2-C3-C4-C5 -26°; C3-C4-C5-C6 -64°; C4-C5-C6-C7 171°; N2-C3-S9-C10 86° | 0.05
- 3: N2-C3-C4-C5 103°; C3-C4-C5-C6 -52°; C4-C5-C6-C7 -68°; N2-C3-S9-C10 -67° | 1.34

C/N=C(\CCC(C)=O)S(C)(=O)=O:

- 1: N2-C3-C4-C5 -126°; C3-C4-C5-C6 58°; C4-C5-C6-C7 -160°; N2-C3-S9-C10 -14° | 0.00
- 2: N2-C3-C4-C5 -85°; C3-C4-C5-C6 175°; C4-C5-C6-C7 170°; N2-C3-S9-C10 3° | 2.07

CC#C/C=C/C=C/C=C/[N+](=O)[O-]:

- 1: C4-C5-C6-C7 -180°; C6-C7-C8-C9 -180°; C8-C9-N10-O11 -1° | 0.00
- 2: C4-C5-C6-C7 179°; C6-C7-C8-C9 -24°; C8-C9-N10-O11 -180° | 3.30
- 3: C4-C5-C6-C7 -28°; C6-C7-C8-C9 -27°; C8-C9-N10-O11 1° | 6.62

CC#C/C=C/C=C\C=C\[N+](=O)[O-]:

- 1: C4-C5-C6-C7 -180°; C6-C7-C8-C9 180°; C8-C9-N10-O11 180° | 0.00
- 2: C4-C5-C6-C7 175°; C6-C7-C8-C9 -36°; C8-C9-N10-O11 -2° | 3.38
- 3: C4-C5-C6-C7 39°; C6-C7-C8-C9 -173°; C8-C9-N10-O11 180° | 3.49

CC(C)[C@]1(S)CCC[C@H]1S(C)(=O)=O:

- 1: C1-C2-C4-S5 70°; C2-C4-S5-H21 55°; C8-C9-S10-C11 31° | 0.00
- 2: C1-C2-C4-S5 -51°; C2-C4-S5-H21 -169°; C8-C9-S10-C11 -160° | 0.40
- 3: C1-C2-C4-S5 65°; C2-C4-S5-H21 79°; C8-C9-S10-C11 -62° | 0.47
- 4: C1-C2-C4-S5 62°; C2-C4-S5-H21 170°; C8-C9-S10-C11 -177° | 1.62
- 5: C1-C2-C4-S5 65°; C2-C4-S5-H21 136°; C8-C9-S10-C11 168° | 2.06

CC(C)[C@]1(S)CCC[C@@H]1S(C)(=O)=O:

- 1: C1-C2-C4-S5 -55°; C2-C4-S5-H21 -151°; C8-C9-S10-C11 61° | 0.00
- 2: C1-C2-C4-S5 67°; C2-C4-S5-H21 71°; C8-C9-S10-C11 164° | 0.57
- 3: C1-C2-C4-S5 -43°; C2-C4-S5-H21 71°; C8-C9-S10-C11 66° | 1.18
- 4: C1-C2-C4-S5 72°; C2-C4-S5-H21 -75°; C8-C9-S10-C11 164° | 1.36
- 5: C1-C2-C4-S5 72°; C2-C4-S5-H21 -156°; C8-C9-S10-C11 -62° | 2.23